Spring of single atoms of Al, Cl and H, Al10H6Cl8, computed

Start (Å):
H (2.15, 1.50, 0.37); Al (0.70, 2.43, 0.78); H (-1.05, 2.47, 1.03); H (-2.13, 1.35, 1.45); Al (-2.36, -0.20, 1.69); Cl (-1.99, -1.71, 2.08); H (-0.58, -2.59, 2.46); Al (1.14, -2.38, 2.76); Al (2.31, -1.19, 3.18); Al (2.65, 0.55, 3.65); H (1.67, 1.91, 3.73); Al (0.28, 2.51, 4.16); Al (-1.41, 2.18, 4.51); Al (-2.32, 0.96, 4.88); H (-2.45, -0.71, 5.22); Cl (-1.55, -2.12, 5.63); Cl (-0.02, -2.61, 5.92); Cl (1.55, -2.06, 6.38); Cl (2.44, -0.70, 6.64); Cl (2.43, 0.84, 7.02); Al (1.46, 2.13, 7.43); Cl (-0.18, 2.56, 7.77); Cl (-1.71, 1.98, 8.12); Al (-2.52, 0.55, 8.33)

Relaxed: Al9H5Cl4, AlCl, HCl and Cl2 (chlorine)
Energy released: 86.3 eV, ±2%

Relaxed positions (Å):
H 2.58 1.32 1.75
Al 0.91 1.35 1.75
H 0.67 3.04 1.98
H -2.09 0.34 -0.00
Al -1.45 0.29 1.44
Cl -1.28 -2.02 1.79
H 1.00 -3.15 3.52
Al -0.08 -2.03 3.70
Al 0.33 0.47 4.26
Al 2.74 1.40 3.69
H 4.24 0.97 3.80
Al 0.86 3.13 3.76
Al -1.27 2.60 5.02
Al -2.55 0.94 3.69
H -4.21 -0.20 6.46
Cl -4.32 -0.15 4.27
Cl -1.55 -2.70 5.26
Cl 2.13 -2.79 6.45
Cl 2.88 -1.20 7.37
Cl 2.83 2.18 7.68
Al 1.41 1.95 6.14
Cl -0.51 2.83 7.19
Cl -3.82 -0.25 7.70
Al -0.93 -0.65 6.54

Heated to 2200 K, 1.5 ps at each temperature: Al7H2Cl3, AlH2, AlCl2, AlH, HCl and Cl2